Computed conformers (isolated molecules, atoms numbered as in the SMILES, hydrogens last, ±0.1 kcal/mol)

O=C(N[C@]12CCCC[C@@H]1CC2)C1CCCCCC1:

conformer,shape,ΔE (kcal/mol)
1,O1-C2-N3-C4 -5°; C2-N3-C4-C5 -71°; O1-C2-C12-C13 72°; N3 on C4 axial; C11 on C4 equatorial; C10 on C9 equatorial,0.00
2,O1-C2-N3-C4 -3°; C2-N3-C4-C5 -72°; O1-C2-C12-C13 68°; N3 on C4 axial; C11 on C4 equatorial; C10 on C9 equatorial,0.00
3,O1-C2-N3-C4 3°; C2-N3-C4-C5 -77°; O1-C2-C12-C13 -81°; N3 on C4 axial; C11 on C4 equatorial; C10 on C9 equatorial,0.38
4,O1-C2-N3-C4 -3°; C2-N3-C4-C5 -74°; O1-C2-C12-C13 -109°; N3 on C4 axial; C11 on C4 equatorial; C10 on C9 equatorial,0.94

O=C(N[C@]12CCCC[C@H]1CCCOC2)[C@H]1CCCN1:

conformer,shape,ΔE (kcal/mol)
1,O1-C2-N3-C4 5°; C2-N3-C4-C5 -55°; O1-C2-C15-C16 62°; hydrogen bond N3-H···N19 2.08 Å,0.00
2,O1-C2-N3-C4 -5°; C2-N3-C4-C5 57°; O1-C2-C15-C16 59°; hydrogen bond N3-H···N19 2.10 Å,1.24
3,O1-C2-N3-C4 -4°; C2-N3-C4-C5 -65°; O1-C2-C15-C16 -104°; N3 on C4 equatorial; C14 on C4 axial; C10 on C9 equatorial; hydrogen bond N19-H···O1 2.22 Å,2.69
4,O1-C2-N3-C4 12°; C2-N3-C4-C5 -66°; O1-C2-C15-C16 32°; N3 on C4 equatorial; C14 on C4 axial; C10 on C9 equatorial,2.74
5,O1-C2-N3-C4 4°; C2-N3-C4-C5 60°; O1-C2-C15-C16 -112°; N3 on C4 equatorial; C14 on C4 axial; C10 on C9 equatorial; hydrogen bond N19-H···O1 2.21 Å,3.38

O=C(N[C@]12CCCC[C@H]1CCCOC2)[C@@H]1CCCN1:

conformer,shape,ΔE (kcal/mol)
1,O1-C2-N3-C4 3°; C2-N3-C4-C5 -57°; O1-C2-C15-C16 -48°; N3 on C4 axial; C14 on C4 equatorial; C10 on C9 axial; hydrogen bond N3-H···N19 2.07 Å,0.00
2,O1-C2-N3-C4 0°; C2-N3-C4-C5 -159°; O1-C2-C15-C16 -60°; N3 on C4 equatorial; C14 on C4 axial; C10 on C9 equatorial; hydrogen bond N3-H···N19 2.04 Å,2.90
3,O1-C2-N3-C4 13°; C2-N3-C4-C5 -66°; O1-C2-C15-C16 -57°; hydrogen bond N3-H···N19 2.05 Å,3.68
4,O1-C2-N3-C4 1°; C2-N3-C4-C5 167°; O1-C2-C15-C16 -48°; N3 on C4 axial; C14 on C4 equatorial; C10 on C9 axial; hydrogen bond N3-H···N19 2.06 Å,3.79